Geometry, calculated (gas phase, Å, at the energy minimum):

28
C13H14S
C -4.4788 1.0873 2.8032
H 1.2481 -1.8594 -2.6819
H -1.7232 -0.4347 0.2560
C 5.3466 -0.4969 -2.6354
C 5.1398 -0.2070 -1.3160
C -0.1656 1.0577 0.5414
H 1.7071 1.1304 -0.3863
C 2.9742 -0.7818 -1.9612
C 1.5524 -1.0911 -1.9814
C -4.1015 -0.7910 1.2259
C -3.6730 0.4638 1.9283
S 3.8985 -0.9743 -3.4063
H -5.1064 -1.0756 1.5281
H -5.4646 0.7070 3.0301
H -2.0822 1.9145 2.1783
H -4.1613 1.9903 3.3068
C 3.7853 -0.3726 -0.9283
C -1.4632 0.4730 0.7846
H 3.4266 -0.2389 0.0800
C 0.5902 -0.5191 -1.2255
H -4.0927 -0.6550 0.1439
H 5.9262 0.1025 -0.6455
H -3.4257 -1.6155 1.4563
C -2.3528 1.0077 1.6464
H 0.0732 1.9430 1.1198
H -0.4123 -0.9087 -1.3454
H 6.2687 -0.4544 -3.1893
C 0.7665 0.5988 -0.3265

Structure: C=C(C)/C=C/C=C\C=C/c1cccs1